**Computed conformers (isolated molecules, atoms numbered as in the SMILES, hydrogens last, ±0.1 kcal/mol)**

**CN(C)[C@H]1C[C@H](CO)CC[C@@H]1c1ccccc1**

| conformer | shape | ΔE (kcal/mol) |
| --- | --- | --- |
| 1 | C1-N2-C4-C5 170°; C5-C6-C7-O8 64°; C6-C7-O8-H30 -179°; C10-C11-C12-C13 -1°; N2 on C4 axial; C7 on C6 equatorial; C12 on C11 axial | 0.00 |
| 2 | C1-N2-C4-C5 174°; C5-C6-C7-O8 178°; C6-C7-O8-H30 179°; C10-C11-C12-C13 0°; N2 on C4 axial; C7 on C6 equatorial; C12 on C11 axial | 0.56 |
| 3 | C1-N2-C4-C5 173°; C5-C6-C7-O8 -58°; C6-C7-O8-H30 -68°; C10-C11-C12-C13 0°; N2 on C4 axial; C7 on C6 equatorial; C12 on C11 axial | 0.89 |
| 4 | C1-N2-C4-C5 169°; C5-C6-C7-O8 -60°; C6-C7-O8-H30 -179°; C10-C11-C12-C13 -43°; N2 on C4 axial; C7 on C6 equatorial; C12 on C11 axial | 1.75 |
| 5 | C1-N2-C4-C5 -51°; C5-C6-C7-O8 -59°; C6-C7-O8-H30 -177°; C10-C11-C12-C13 -53° | 3.34 |

**CN(C)[C@H]1C[C@@H](CO)CC[C@@H]1c1ccccc1**

| conformer | shape | ΔE (kcal/mol) |
| --- | --- | --- |
| 1 | C1-N2-C4-C5 -57°; C5-C6-C7-O8 -62°; C6-C7-O8-H30 -180°; C10-C11-C12-C13 -69°; N2 on C4 equatorial; C7 on C6 equatorial; C12 on C11 equatorial | 0.00 |
| 2 | C1-N2-C4-C5 71°; C5-C6-C7-O8 -60°; C6-C7-O8-H30 -67°; C10-C11-C12-C13 107°; N2 on C4 equatorial; C7 on C6 equatorial; C12 on C11 equatorial | 0.16 |
| 3 | C1-N2-C4-C5 -57°; C5-C6-C7-O8 63°; C6-C7-O8-H30 -69°; C10-C11-C12-C13 -65°; N2 on C4 equatorial; C7 on C6 equatorial; C12 on C11 equatorial | 0.46 |
| 4 | C1-N2-C4-C5 -77°; C5-C6-C7-O8 -175°; C6-C7-O8-H30 -67°; C10-C11-C12-C13 -63°; N2 on C4 equatorial; C7 on C6 equatorial; C12 on C11 equatorial | 0.48 |
| 5 | C1-N2-C4-C5 -77°; C5-C6-C7-O8 62°; C6-C7-O8-H30 -179°; C10-C11-C12-C13 116°; N2 on C4 equatorial; C7 on C6 equatorial; C12 on C11 equatorial | 0.70 |

**CS/C=C\N(C)Cc1ccncc1**

| conformer | shape | ΔE (kcal/mol) |
| --- | --- | --- |
| 1 | C1-S2-C3-C4 -114°; C3-C4-N5-C6 -169°; C4-N5-C7-C8 73°; N5-C7-C8-C9 -161° | 0.00 |
| 2 | C1-S2-C3-C4 -53°; C3-C4-N5-C6 176°; C4-N5-C7-C8 -72°; N5-C7-C8-C9 -93° | 0.43 |
| 3 | C1-S2-C3-C4 -106°; C3-C4-N5-C6 0°; C4-N5-C7-C8 92°; N5-C7-C8-C9 -31° | 0.85 |
| 4 | C1-S2-C3-C4 -90°; C3-C4-N5-C6 -1°; C4-N5-C7-C8 -91°; N5-C7-C8-C9 -132° | 1.02 |

**C=C(CO/C=C/OC)c1ccc(Cl)cc1**

| conformer | shape | ΔE (kcal/mol) |
| --- | --- | --- |
| 1 | C1-C2-C3-O4 133°; C2-C3-O4-C5 -61°; C3-O4-C5-C6 129°; C5-C6-O7-C8 3°; C1-C2-C9-C10 -30° | 0.00 |
| 2 | C1-C2-C3-O4 -132°; C2-C3-O4-C5 63°; C3-O4-C5-C6 134°; C5-C6-O7-C8 3°; C1-C2-C9-C10 27° | 0.39 |
| 3 | C1-C2-C3-O4 -104°; C2-C3-O4-C5 -178°; C3-O4-C5-C6 -2°; C5-C6-O7-C8 -1°; C1-C2-C9-C10 151° | 0.46 |
| 4 | C1-C2-C3-O4 1°; C2-C3-O4-C5 -180°; C3-O4-C5-C6 1°; C5-C6-O7-C8 1°; C1-C2-C9-C10 -140° | 0.68 |
| 5 | C1-C2-C3-O4 143°; C2-C3-O4-C5 -69°; C3-O4-C5-C6 -4°; C5-C6-O7-C8 -134°; C1-C2-C9-C10 147° | 1.33 |

**C=C(CO/C=C\OC)c1ccc(Cl)cc1**

| conformer | shape | ΔE (kcal/mol) |
| --- | --- | --- |
| 1 | C1-C2-C3-O4 -128°; C2-C3-O4-C5 68°; C3-O4-C5-C6 -151°; C5-C6-O7-C8 20°; C1-C2-C9-C10 -144° | 0.00 |
| 2 | C1-C2-C3-O4 136°; C2-C3-O4-C5 -58°; C3-O4-C5-C6 -32°; C5-C6-O7-C8 152°; C1-C2-C9-C10 150° | 0.46 |
| 3 | C1-C2-C3-O4 -16°; C2-C3-O4-C5 -73°; C3-O4-C5-C6 -3°; C5-C6-O7-C8 138°; C1-C2-C9-C10 -151° | 0.48 |
| 4 | C1-C2-C3-O4 -106°; C2-C3-O4-C5 -174°; C3-O4-C5-C6 141°; C5-C6-O7-C8 -167°; C1-C2-C9-C10 -33° | 1.49 |